Geometry and vibrations, computed (isolated molecules, Å, at the energy minimum)

NCN1O[C@H]2CCNCC[C@@]2(C(N)=O)[C@@H]1B(O)O, C9H19BN4O4

Frequencies (harmonic, cm-1): 51, 61, 78, 90, 107, 123, 128, 173, 193, 213, 234, 250, 275, 300, 316, 324, 349, 369, 389, 426, 434, 448, 455, 459, 498, 550, 570, 580, 604, 633, 667, 703, 744, 749, 764, 776, 799, 835, 846, 857, 872, 909, 929, 936, 953, 961, 1005, 1019, 1036, 1064, 1077, 1097, 1117, 1127, 1131, 1141, 1174, 1197, 1211, 1240, 1255, 1259, 1285, 1290, 1299, 1322, 1347, 1364, 1379, 1382, 1389, 1392, 1406, 1408, 1413, 1417, 1423, 1480, 1490, 1490, 1494, 1507, 1518, 1620, 1668, 1750, 2958, 2992, 3025, 3027, 3044, 3051, 3072, 3093, 3094, 3100, 3124, 3156, 3484, 3525, 3563, 3617, 3685, 3863, 3873
Zero-point energy: 197.3 kcal/mol
Entropy at 298.15 K (vibrations below 60 cm^-1 counted as 60): 551.3 J/(mol K)
Rotational constants (GHz): 0.618, 0.390, 0.298

37
NCN1O[C@H]2CCNCC[C@@]2(C(N)=O)[C@@H]1B(O)O
C -0.23 0.45 0.09
H 2.41 0.71 -0.72
C -0.66 -0.89 -0.58
C -1.26 0.86 1.14
H -0.32 3.60 -0.38
H -3.81 -0.08 -1.50
H 0.96 0.10 1.89
C 2.35 0.72 0.37
O -2.86 0.02 -1.38
H 1.19 3.30 -1.21
H 2.70 2.13 1.96
C 0.51 2.90 -0.46
B -2.23 -1.05 -0.81
C -0.04 1.54 -0.96
H 1.70 -2.90 -1.43
N -0.09 -1.89 0.32
N -1.77 -0.17 1.87
H 0.64 -3.78 0.54
H 0.63 1.14 -1.72
C 1.09 0.00 0.81
H -0.15 -0.92 -1.56
H -2.36 0.07 2.65
H -3.77 -2.27 -0.68
H 3.22 2.68 0.38
O -1.61 2.02 1.32
H 3.21 0.15 0.74
H -0.90 -3.66 -0.33
N 1.20 2.93 0.82
H -1.35 -1.08 1.80
O 1.26 -1.38 0.49
N 0.81 -3.37 -1.48
O -2.82 -2.23 -0.51
H 0.29 -3.00 -2.26
C 2.42 2.15 0.91
C 0.10 -3.24 -0.23
H -1.00 1.71 -1.45
H 0.55 2.70 1.55

Nc1nocc1CN[C@H]1CCCc2[nH]cnc21, C11H15N5O

Frequencies (harmonic, cm-1): 37, 47, 86, 109, 118, 183, 191, 218, 258, 287, 311, 350, 376, 422, 437, 460, 491, 513, 528, 573, 586, 643, 655, 686, 701, 729, 730, 748, 784, 819, 845, 853, 873, 884, 904, 920, 926, 948, 970, 1000, 1036, 1080, 1110, 1116, 1138, 1155, 1167, 1187, 1192, 1193, 1232, 1252, 1270, 1279, 1285, 1328, 1338, 1356, 1369, 1375, 1391, 1406, 1409, 1478, 1480, 1482, 1488, 1495, 1503, 1513, 1539, 1554, 1653, 1665, 1690, 2968, 3017, 3032, 3054, 3062, 3068, 3078, 3108, 3114, 3250, 3264, 3419, 3488, 3637, 3671
Zero-point energy: 168.2 kcal/mol
Entropy at 298.15 K (vibrations below 60 cm^-1 counted as 60): 492.2 J/(mol K)
Rotational constants (GHz): 0.932, 0.310, 0.254

32
Nc1nocc1CN[C@H]1CCCc2[nH]cnc21
H -2.14 2.80 1.86
H 2.93 -0.78 -0.28
H -0.36 -0.95 -2.42
C 0.53 -2.67 -1.80
C -0.63 0.96 -0.23
H -0.72 -1.07 0.38
H -1.85 0.12 2.11
C 1.44 -2.22 -0.79
H -1.60 3.85 -1.04
N 1.22 -0.27 0.78
H 1.62 -0.15 -1.26
C 1.85 -0.82 -0.43
H -0.84 -2.36 -3.22
C -0.40 1.68 2.48
C -1.09 2.70 1.58
O 1.25 -4.44 -0.79
C -0.99 2.21 0.18
N -0.10 -1.88 -2.73
C 1.85 -3.38 -0.23
N -0.70 0.86 -1.61
H 1.43 -0.91 1.54
H 0.68 1.80 2.39
H 2.54 -3.60 0.56
C -0.76 0.24 2.10
H -1.26 2.33 -3.04
H -0.63 3.68 1.69
N -1.30 2.90 -0.98
N 0.40 -3.97 -1.81
C -1.10 2.04 -2.02
H -0.67 1.87 3.52
H -0.35 -0.45 2.83
C -0.24 -0.13 0.71